# Dissociation curves, computed (gas phase, molecules kept rigid in the shapes that they have in contact, zero with the same shapes far apart, ±0.4 kJ/mol)

## CC(C)(C)C=S and CC (ethane), S···H

distance (Å)  interaction energy (kJ/mol)
2.76          -4
2.96          -7
3.16          -8
3.36          -7
3.56          -7
3.86          -5
4.16          -4
4.66          -2
5.16          -1
6.16          -1
7.16          0
9.16          0

## CC(=O)[C@@H](O)[SiH3] and CC=O (acetaldehyde), Si···O

distance (Å)  interaction energy (kJ/mol)
3.18          -14
3.38          -19
3.58          -20
3.78          -19
3.98          -17
4.28          -15
4.58          -12
5.08          -8
5.58          -6
6.58          -3
7.58          -2
9.58          -1

## N#CNC(N)=O and Br (hydrogen bromide), H···Br

distance (Å)  interaction energy (kJ/mol)
2.19          -18
2.39          -29
2.59          -32
2.79          -31
2.99          -27
3.29          -22
3.59          -17
4.09          -10
4.59          -6
5.59          -3
6.59          -1
8.59          0

## CC(C)(C)CBr and CC(C)=O (acetone), Br···C

distance (Å)  interaction energy (kJ/mol)
3.20          -14
3.40          -22
3.60          -24
3.80          -23
4.00          -20
4.30          -16
4.60          -13
5.10          -8
5.60          -6
6.60          -3
7.60          -1
9.60          -1

## [SH-] (hydrosulfide) and C1CCOC1 (tetrahydrofuran), S···C

distance (Å)  interaction energy (kJ/mol)
3.09          -33
3.29          -42
3.49          -44
3.69          -42
3.89          -39
4.19          -34
4.49          -29
4.99          -21
5.49          -16
6.49          -10
7.49          -7
9.49          -4

## CC(=O)[S@@](C)=O and CN(C)C (trimethylamine), S···N

distance (Å)  interaction energy (kJ/mol)
2.65          -19
2.85          -35
3.05          -38
3.25          -36
3.45          -32
3.75          -25
4.05          -18
4.55          -11
5.05          -7
6.05          -2
7.05          -1
9.05          0